## Calculated bonds broken and formed (gas phase, 298.15 K, bond dissociation enthalpies in kJ/mol, machine-learned potential, ±1.9 kJ/mol)

C=C(CO)C1CO1 + hydrogen peroxide (OO) -> OCO + C=C(O)C1CO1; broken C-C in C=C(CO)C1CO1 408.4, O-O in hydrogen peroxide (OO) 209.5; formed C-O in OCO 412.8, C-O in C=C(O)C1CO1 465.6; ΔH 617.9 - 878.4 = -260.5 kJ/mol

C=C(N)C1CO1 + bromine (BrBr) -> bromooxirane (BrC1CO1) + C=C(N)Br; broken C-C in C=C(N)C1CO1 447.2, Br-Br in bromine (BrBr) 192.5; formed C-Br in bromooxirane (BrC1CO1) 310.6, C-Br in C=C(N)Br 321.2; ΔH 639.7 - 631.8 = 7.9 kJ/mol

C=C([SiH3])C1CO1 + hydrogen bromide (Br) -> C=C([SiH3])Br + ethylene oxide (C1CO1); broken C-C in C=C([SiH3])C1CO1 414.8, Br-H in hydrogen bromide (Br) 364.7; formed C-Br in C=C([SiH3])Br 307.8, C-H in ethylene oxide (C1CO1) 434.8; ΔH 779.5 - 742.6 = 36.9 kJ/mol